**Conformers, calculated (isolated molecules, atoms numbered as in the SMILES, hydrogens last, from a machine-learned potential, ±0.4 kJ/mol)**

O=C[C@@H]1C[C@@H](C(=O)O)CC[C@H]1C(F)(F)F:

conformer,shape,ΔE (kJ/mol)
1,O1-C2-C3-C4 131°; C4-C5-C6-O7 115°; C5-C6-O8-H21 179°; C10-C11-C12-F13 -56°; C2 on C3 axial; C6 on C5 equatorial; C12 on C11 axial,0.0
2,O1-C2-C3-C4 68°; C4-C5-C6-O7 -6°; C5-C6-O8-H21 179°; C10-C11-C12-F13 178°; C2 on C3 equatorial; C6 on C5 axial; C12 on C11 equatorial,0.6
3,O1-C2-C3-C4 55°; C4-C5-C6-O7 137°; C5-C6-O8-H21 -177°; C10-C11-C12-F13 -59°; C2 on C3 equatorial; C6 on C5 axial; C12 on C11 equatorial,2.7
4,O1-C2-C3-C4 124°; C4-C5-C6-O7 113°; C5-C6-O8-H21 178°; C10-C11-C12-F13 -55°,11.2
5,O1-C2-C3-C4 100°; C4-C5-C6-O7 12°; C5-C6-O8-H21 -178°; C10-C11-C12-F13 175°,12.1

O=C[C@@H]1C[C@H](C(=O)O)CC[C@@H]1C(F)(F)F:

conformer,shape,ΔE (kJ/mol)
1,O1-C2-C3-C4 -4°; C4-C5-C6-O7 -114°; C5-C6-O8-H21 -179°; C10-C11-C12-F13 175°; C2 on C3 equatorial; C6 on C5 equatorial; C12 on C11 axial,0.0
2,O1-C2-C3-C4 -6°; C4-C5-C6-O7 -14°; C5-C6-O8-H21 178°; C10-C11-C12-F13 177°; C2 on C3 equatorial; C6 on C5 equatorial; C12 on C11 axial,1.1
3,O1-C2-C3-C4 -146°; C4-C5-C6-O7 150°; C5-C6-O8-H21 -177°; C10-C11-C12-F13 -64°; C2 on C3 equatorial; C6 on C5 equatorial; C12 on C11 axial,6.8
4,O1-C2-C3-C4 -144°; C4-C5-C6-O7 180°; C5-C6-O8-H21 -180°; C10-C11-C12-F13 -65°; C2 on C3 equatorial; C6 on C5 equatorial; C12 on C11 axial,7.3
5,O1-C2-C3-C4 13°; C4-C5-C6-O7 -10°; C5-C6-O8-H21 179°; C10-C11-C12-F13 -59°,16.7